Calculated electron affinities of radicals (isolated molecules, 298.15 K, from a machine-learned potential, ±2 kJ/mol)

radical	anion	electron affinity (kJ/mol)
N#CCOC(=O)[C](N)C1CC1	N#CCOC(=O)[C-](N)C1CC1	142.9
N#CCOC(=O)C([NH])C1CC1	N#CCOC(=O)C([NH-])C1CC1	167.5
N#C[CH]OC(=O)C(N)C1CC1	N#C[CH-]OC(=O)C(N)C1CC1	178.7